**Reaction enthalpies from bond strengths, computed (gas phase, 298.15 K, bond dissociation enthalpies in kcal/mol, machine-learned potential, ±0.5 kcal/mol)**

Nc1cncc(C(F)(F)F)c1 + hydrogen chloride, Cl → Nc1cncc(Cl)c1 + fluoroform, FC(F)F: ΔH 9.7 kcal/mol
  broken: C-C in Nc1cncc(C(F)(F)F)c1 109.7, Cl-H in hydrogen chloride, Cl 103.0
  formed: C-Cl in Nc1cncc(Cl)c1 96.4, C-H in fluoroform, FC(F)F 106.6

Nc1cncc([N+](=O)[O-])c1 + methane, C → methylamine, CN + 3-nitropyridine, O=[N+]([O-])c1cccnc1: ΔH 12.2 kcal/mol
  broken: N-C in Nc1cncc([N+](=O)[O-])c1 105.7, C-H in methane, C 104.7
  formed: N-C in methylamine, CN 84.2, C-H in 3-nitropyridine, O=[N+]([O-])c1cccnc1 114.0